**Bond strengths, computed (gas phase, 298.15 K, some bonds left out, ±0.02 eV)**

**CCN1CCOC(Cc2ccccc2)C1**

| bond | radicals formed | bond dissociation enthalpy (eV) |
| --- | --- | --- |
| C-H | CCN1CCOC(Cc2cc[c]cc2)C1 + [H] | 4.895 |
| C-H | CCN1CCOC(Cc2c[c]ccc2)C1 + [H] | 4.878 |
| C-H | CCN1CCOC(Cc2[c]cccc2)C1 + [H] | 4.878 |
| C-C | [CH2]C1CN(CC)CCO1 + [c]1ccccc1 | 4.523 |
| C-H | [CH2]CN1CCOC(Cc2ccccc2)C1 + [H] | 4.387 |
| C-H | CCN1C[CH]OC(Cc2ccccc2)C1 + [H] | 4.211 |
| C-H | CCN1CCO[C](Cc2ccccc2)C1 + [H] | 4.161 |
| C-H | CCN1[CH]COC(Cc2ccccc2)C1 + [H] | 4.040 |
| C-H | CCN1[CH]C(Cc2ccccc2)OCC1 + [H] | 4.035 |
| C-H | C[CH]N1CCOC(Cc2ccccc2)C1 + [H] | 4.009 |
| C-H | CCN1CCOC([CH]c2ccccc2)C1 + [H] | 3.881 |
| C-C | [CH3] + [CH2]N1CCOC(Cc2ccccc2)C1 | 3.558 |
| C-N | [CH2]C + c1ccc(CC2C[N]CCO2)cc1 | 3.496 |
| C-C | CCN1C[CH]OCC1 + [CH2]c1ccccc1 | 3.367 |

**CCN1CCOC(Cl)C1**

| bond | radicals formed | bond dissociation enthalpy (eV) |
| --- | --- | --- |
| C-H | [CH2]CN1CCOC(Cl)C1 + [H] | 4.454 |
| C-H | CCN1C[CH]OC(Cl)C1 + [H] | 4.287 |
| C-H | CCN1CCO[C](Cl)C1 + [H] | 4.190 |
| C-H | C[CH]N1CCOC(Cl)C1 + [H] | 4.089 |
| C-H | CCN1[CH]COC(Cl)C1 + [H] | 4.033 |
| C-Cl | CCN1C[CH]OCC1 + [Cl] | 3.663 |
| C-C | [CH3] + [CH2]N1CCOC(Cl)C1 | 3.564 |
| C-N | [CH2]C + ClC1C[N]CCO1 | 3.514 |

**CCN1CCOC(N(C)C)C1**

| bond | radicals formed | bond dissociation enthalpy (eV) |
| --- | --- | --- |
| C-H | [CH2]CN1CCOC(N(C)C)C1 + [H] | 4.384 |
| C-H | CCN1C[CH]OC(N(C)C)C1 + [H] | 4.191 |
| C-H | CCN1CCO[C](N(C)C)C1 + [H] | 4.088 |
| C-H | [CH2]N(C)C1CN(CC)CCO1 + [H] | 4.066 |
| C-H | CCN1[CH]COC(N(C)C)C1 + [H] | 4.039 |
| C-H | C[CH]N1CCOC(N(C)C)C1 + [H] | 4.011 |
| C-H | CCN1[CH]C(N(C)C)OCC1 + [H] | 3.978 |
| C-C | [CH3] + [CH2]N1CCOC(N(C)C)C1 | 3.555 |
| C-N | CCN1C[CH]OCC1 + C[N]C | 3.532 |
| C-N | [CH2]C + CN(C)C1C[N]CCO1 | 3.471 |
| C-N | CCN1CCOC([N]C)C1 + [CH3] | 3.445 |

**CCN1CCOC(NC(C)=O)C1**

| bond | radicals formed | bond dissociation enthalpy (eV) |
| --- | --- | --- |
| C-H | [CH2]CN1CCOC(NC(C)=O)C1 + [H] | 4.390 |
| C-H | [CH2]C(=O)NC1CN(CC)CCO1 + [H] | 4.266 |
| C-N | CCN1C[CH]OCC1 + CC([NH])=O | 4.227 |
| C-H | CCN1C[CH]OC(NC(C)=O)C1 + [H] | 4.171 |
| C-N | CCN1CCOC([NH])C1 + C[C]=O | 4.151 |
| C-H | CCN1CCO[C](NC(C)=O)C1 + [H] | 4.128 |
| C-H | C[CH]N1CCOC(NC(C)=O)C1 + [H] | 4.044 |
| C-C | CCN1CCOC(N[C]=O)C1 + [CH3] | 3.810 |
| C-N | [CH2]C + CC(=O)NC1C[N]CCO1 | 3.523 |